## Computed conformers (isolated molecules, atoms numbered as in the SMILES, hydrogens last, machine-learned potential, ±0.4 kJ/mol)

### CCC(=O)N(C)COC

conformer: shape | energy above the lowest (kJ/mol)
1: C1-C2-C3-O4 -1°; C2-C3-N5-C6 -10°; C3-N5-C7-O8 103°; N5-C7-O8-C9 -69° | 0.0
2: C1-C2-C3-O4 8°; C2-C3-N5-C6 -1°; C3-N5-C7-O8 109°; N5-C7-O8-C9 -71° | 0.4
3: C1-C2-C3-O4 -4°; C2-C3-N5-C6 179°; C3-N5-C7-O8 105°; N5-C7-O8-C9 -67° | 1.7
4: C1-C2-C3-O4 -91°; C2-C3-N5-C6 10°; C3-N5-C7-O8 -105°; N5-C7-O8-C9 70° | 4.3
5: C1-C2-C3-O4 -96°; C2-C3-N5-C6 -8°; C3-N5-C7-O8 103°; N5-C7-O8-C9 -70° | 4.3

### C[C@@H](C#N)CC#N

conformer: shape; energy above the lowest (kJ/mol)
1: C1-C2-C5-C6 62°; 0.0
2: C1-C2-C5-C6 -57°; 4.0
3: C1-C2-C5-C6 173°; 5.3

13
C[C@@H](C#N)CC#N conformer 1, 0.0 kJ/mol
C -0.153 1.399 0.139
C 0.449 0.093 -0.377
C 1.878 0.020 -0.054
N 2.998 -0.042 0.224
C -0.248 -1.145 0.215
C -1.660 -1.178 -0.164
N -2.771 -1.175 -0.482
H -0.046 1.464 1.220
H -1.211 1.441 -0.113
H 0.348 2.253 -0.309
H 0.359 0.054 -1.464
H 0.231 -2.057 -0.137
H -0.173 -1.128 1.302

13
C[C@@H](C#N)CC#N conformer 2, 4.0 kJ/mol
C -0.435 -0.486 1.291
C 0.632 -0.115 0.263
C 0.999 -1.278 -0.551
N 1.289 -2.194 -1.194
C 0.193 1.052 -0.637
C -1.065 0.776 -1.330
N -2.069 0.547 -1.855
H -0.080 -1.281 1.941
H -0.676 0.384 1.900
H -1.341 -0.825 0.792
H 1.538 0.207 0.778
H 0.959 1.275 -1.378
H 0.056 1.938 -0.018

13
C[C@@H](C#N)CC#N conformer 3, 5.3 kJ/mol
C 0.051 -0.836 1.407
C 0.422 0.047 0.218
C 1.290 -0.688 -0.710
N 1.955 -1.299 -1.431
C -0.843 0.534 -0.507
C -0.550 1.508 -1.557
N -0.301 2.291 -2.369
H -0.525 -1.699 1.076
H -0.547 -0.267 2.116
H 0.943 -1.195 1.912
H 0.981 0.916 0.566
H -1.371 -0.313 -0.944
H -1.505 1.001 0.222

### NCNc1cccc(Cc2ccccc2)c1

conformer: shape | energy above the lowest (kJ/mol)
1: H17-N1-C2-N3 59°; N1-C2-N3-C4 60°; C2-N3-C4-C5 -160°; C7-C8-C9-C10 113°; C8-C9-C10-C11 111° | 0.0
2: H17-N1-C2-N3 61°; N1-C2-N3-C4 61°; C2-N3-C4-C5 25°; C7-C8-C9-C10 61°; C8-C9-C10-C11 58° | 2.6
3: H17-N1-C2-N3 53°; N1-C2-N3-C4 83°; C2-N3-C4-C5 170°; C7-C8-C9-C10 136°; C8-C9-C10-C11 109° | 2.7
4: H17-N1-C2-N3 62°; N1-C2-N3-C4 60°; C2-N3-C4-C5 -156°; C7-C8-C9-C10 71°; C8-C9-C10-C11 71° | 2.9
5: H17-N1-C2-N3 61°; N1-C2-N3-C4 61°; C2-N3-C4-C5 -159°; C7-C8-C9-C10 -65°; C8-C9-C10-C11 -64° | 3.1

### COC(=O)c1ccc(C2CC2)cc1C(=O)OC

1: C1-O2-C3-O4 -9°; O2-C3-C5-C6 127°; C7-C8-C9-C10 146°; C12-C13-C14-O15 147°; C13-C14-O16-C17 177° | 0.0
2: C1-O2-C3-O4 0°; O2-C3-C5-C6 -40°; C7-C8-C9-C10 144°; C12-C13-C14-O15 131°; C13-C14-O16-C17 178° | 2.3
3: C1-O2-C3-O4 1°; O2-C3-C5-C6 -40°; C7-C8-C9-C10 35°; C12-C13-C14-O15 131°; C13-C14-O16-C17 179° | 2.9
4: C1-O2-C3-O4 -5°; O2-C3-C5-C6 135°; C7-C8-C9-C10 56°; C12-C13-C14-O15 -41°; C13-C14-O16-C17 179° | 4.4
5: C1-O2-C3-O4 -1°; O2-C3-C5-C6 43°; C7-C8-C9-C10 61°; C12-C13-C14-O15 -133°; C13-C14-O16-C17 -178° | 7.4